Computed geometry (isolated molecules, Å, at the energy minimum)

CC(C)[C@@H]1C[C@H]1c1ccc(Cl)cc1, C12H15Cl

Rotational constants (GHz): 2.061, 0.272, 0.250

28
CC(C)[C@@H]1C[C@H]1c1ccc(Cl)cc1 C12H15Cl
C -0.5866 -0.7321 -0.0566
C -1.6734 2.7495 -1.0821
C 1.9092 -1.4895 -0.0003
H -0.7663 -0.7955 2.1556
C -2.9490 2.7999 -0.5367
H -4.4634 1.7840 0.5858
C 2.9569 -1.7636 1.0716
H 3.7721 -2.3720 0.6799
H -1.2857 3.5999 -1.6231
H -3.0893 -0.2604 0.8788
H 0.0866 1.5551 -1.3273
C -1.4082 0.5017 -0.2090
Cl -3.9026 4.2333 -0.7332
H -0.3246 -2.3968 1.4007
C -3.4692 1.7239 0.1685
H 3.3418 -1.3885 -1.6294
H 2.9361 0.1736 -0.9205
C 2.5284 -0.7973 -1.2089
H -0.6917 -1.4522 -0.8608
H 1.7861 -0.6326 -1.9903
C 0.7797 -0.6632 0.5602
C -2.6928 0.5815 0.3270
C -0.3446 -1.3199 1.3105
H 2.5192 -2.2828 1.9237
H 1.4876 -2.4466 -0.3264
H 3.3828 -0.8255 1.4326
H 1.0734 0.3166 0.9225
C -0.9124 1.5994 -0.9129

Cc1ccc(/C=N/O)cc1CC(C)(C)C, C13H19NO

Rotational constants (GHz): 0.830, 0.372, 0.277

34
Cc1ccc(/C=N/O)cc1CC(C)(C)C C13H19NO
H 3.4801 2.5949 1.8065
H -3.8257 -0.1378 -0.2471
H -1.2854 -2.7350 -1.0450
C -3.3075 -1.0942 -0.3326
H -1.3704 -0.2629 -1.9062
H -2.3109 -1.1829 2.1646
C 0.2761 0.3385 -0.6752
C -1.1933 0.0725 -0.8829
H -0.0901 1.7212 0.9201
H 1.8300 -1.4537 -3.1612
H -0.0952 -2.2510 0.1743
H -1.7360 1.0140 -0.7647
H -0.7404 -0.4343 1.8775
H -3.3961 -1.4371 -1.3648
C -1.1620 -2.3197 -0.0438
C -1.8410 -0.9579 0.0721
O 2.1983 3.7932 3.3506
C -1.7691 -0.4868 1.5225
H -3.8184 -1.8138 0.3084
H 0.2690 -0.6598 -3.3409
H 0.4196 -2.0695 -2.3047
C 2.4194 2.4015 1.6623
C 2.0076 1.4868 0.5988
C 2.9824 0.8650 -0.1761
C 1.2683 -0.2640 -1.4744
C 2.6074 0.0101 -1.2040
C 0.9258 -1.1626 -2.6307
H -2.2205 0.5001 1.6394
C 0.6636 1.2197 0.3289
H -1.6063 -3.0214 0.6635
N 1.5588 2.9668 2.4179
H 4.0299 1.0589 0.0147
H 3.3707 -0.4501 -1.8178
H 1.4613 4.1512 3.8497

Cc1ccc(/C=N\O)cc1CC(C)(C)C, C13H19NO

Rotational constants (GHz): 0.796, 0.436, 0.307

34
Cc1ccc(/C=N\O)cc1CC(C)(C)C C13H19NO
C 2.3533 0.9580 0.7977
H -1.4304 3.6114 -0.4593
H -0.0231 -1.7103 1.1634
H -2.9732 -1.2641 1.1191
H 2.6106 2.9212 1.6354
H -1.3737 2.5149 -1.8369
H 0.4930 3.7951 0.7496
C -0.0890 1.9652 -0.1983
H 4.1608 -2.3592 0.9160
C 3.6439 0.5463 1.3558
H -1.2659 0.2673 -1.8868
C 0.7684 2.7664 0.5569
C -1.3538 2.5653 -0.7476
H -1.8606 0.1038 1.1961
C -0.5972 -0.3052 -1.2413
C -2.4083 -0.5511 0.5169
H 0.1190 -2.7752 -0.2378
H -3.1252 0.0505 -0.0438
H -2.9213 -1.4672 -2.0188
C 1.9644 2.2767 1.0537
H 1.7882 -0.8546 -0.1943
C -1.4607 -1.2933 -0.4217
H -2.2394 2.0488 -0.3822
H -1.2171 -2.9807 0.8975
O 3.5686 -1.6181 0.7731
C 0.2782 0.6323 -0.4477
C -0.5889 -2.2410 0.3988
C -2.2814 -2.1131 -1.4154
N 4.2639 -0.5747 1.3966
H 4.2080 1.3268 1.8538
H -1.6311 -2.6724 -2.0900
C 1.4978 0.1562 0.0344
H -2.9186 -2.8268 -0.8916
H 0.0407 -0.8991 -1.9013